Geometry, computed (gas phase, Å, at the energy minimum)

CC(=O)N/C=C/C(=O)OC[Si](C)(C)C, C9H17NO3Si:

Rotational constants (GHz): 1.584, 0.194, 0.191

31
CC(=O)N/C=C/C(=O)OC[Si](C)(C)C C9H17NO3Si
H -1.454 -1.763 -1.393
H 3.688 -0.322 2.357
H -4.870 -1.171 -1.291
H -2.729 0.282 2.096
C 1.516 -0.770 0.935
H 6.235 1.194 -0.495
H -4.180 -0.627 1.674
C 5.013 0.432 1.041
H 1.304 -1.059 1.954
C -3.552 0.216 1.383
C 0.458 -0.920 -0.071
C -1.892 1.500 -0.840
O 5.866 0.554 1.893
H -3.922 -0.413 -2.573
H -1.467 1.380 -1.836
H -1.065 1.657 -0.146
H -2.345 -2.401 -0.003
H -4.148 1.125 1.474
H 4.516 1.587 -0.703
C 5.223 0.817 -0.398
H -4.985 0.565 -1.564
O 0.568 -0.661 -1.249
N 3.776 -0.084 1.381
Si -2.900 0.011 -0.353
H -2.510 2.399 -0.831
C -1.807 -1.535 -0.388
C -4.297 -0.281 -1.557
H 2.840 -0.009 -0.489
O -0.667 -1.383 0.496
H 5.089 -0.042 -1.055
C 2.701 -0.278 0.548

CC(=O)N/C=C\C(=O)OC[Si](C)(C)C, C9H17NO3Si:

Rotational constants (GHz): 1.398, 0.229, 0.217

31
CC(=O)N/C=C\C(=O)OC[Si](C)(C)C C9H17NO3Si
H 1.220 -1.443 1.174
H 3.465 3.251 -0.703
N 1.391 2.312 -1.848
C 2.382 2.961 -2.558
H -2.797 -0.053 1.776
H -0.351 -1.782 3.856
O 0.275 1.172 0.345
H -2.119 -4.051 0.624
H -2.551 -2.678 -0.394
C 0.486 -2.096 0.702
C -0.798 1.323 -1.775
O -1.788 0.318 0.060
C 0.198 1.957 -2.423
H 4.353 2.429 -1.993
H 0.848 -3.124 0.761
H -1.142 0.520 2.028
H -0.776 -3.443 3.451
C -1.079 -2.402 3.332
H 0.115 2.231 -3.464
H -1.707 1.078 -2.299
C -0.690 0.949 -0.368
H 4.069 4.164 -2.109
O 2.248 3.267 -3.723
H 1.506 2.075 -0.872
Si -1.179 -1.945 1.525
H -3.408 -2.956 1.122
C -2.431 -3.006 0.639
C -1.766 -0.147 1.435
H 0.431 -1.824 -0.353
H -2.044 -2.280 3.827
C 3.640 3.224 -1.776

CC(=O)N/C=C/C(=O)OCc1ccc(F)cc1, C12H12FNO3:

Rotational constants (GHz): 0.995, 0.153, 0.144

29
CC(=O)N/C=C/C(=O)OCc1ccc(F)cc1 C12H12FNO3
O 1.600 -0.189 -0.845
C -0.220 2.314 0.902
H -2.428 -3.462 -2.142
C -0.943 4.727 3.662
C 0.739 -2.245 -1.820
C 0.712 1.412 0.570
H 1.052 -5.438 -0.662
H -1.899 5.066 4.045
C -1.176 3.981 2.376
H -1.091 -1.385 -2.524
O -2.126 4.177 1.653
H 1.568 1.196 1.193
O -0.323 0.800 -1.489
H -1.069 2.509 0.263
H -0.323 5.600 3.456
H 2.590 -1.251 -2.233
H 2.394 -3.374 -1.052
C 0.602 -4.544 -1.067
H 0.569 2.931 2.703
H -0.440 4.116 4.409
H 1.150 -0.408 -2.852
C -1.374 -3.421 -1.910
F -1.465 -5.648 -1.174
C -0.744 -4.534 -1.383
C 0.573 0.672 -0.688
C 1.338 -3.387 -1.290
C 1.551 -1.003 -2.035
C -0.622 -2.273 -2.127
N -0.193 3.060 2.060

CC(=O)N/C=C\C(=O)OCc1ccc(F)cc1, C12H12FNO3:

Rotational constants (GHz): 0.844, 0.189, 0.169

29
CC(=O)N/C=C\C(=O)OCc1ccc(F)cc1 C12H12FNO3
H -2.893 -0.749 2.049
O 0.525 -0.756 0.787
H 2.405 -0.254 0.521
H 2.744 2.327 1.899
H -1.525 -1.733 1.482
O -1.200 0.290 1.786
H -4.778 1.156 -1.896
C -3.370 -0.258 -2.658
H -1.902 -1.701 -3.227
C -2.055 -0.792 1.359
C -2.516 -0.614 -0.057
C -3.546 0.281 -0.347
H 0.366 2.106 2.432
C 4.841 -0.327 -0.294
C 0.086 0.193 1.416
H 4.470 -0.230 -1.314
N 2.901 0.564 0.848
C 4.240 0.757 0.558
F -3.787 -0.087 -3.923
H 5.920 -0.217 -0.295
C -2.349 -1.156 -2.409
H -1.113 -2.006 -0.877
C -3.981 0.469 -1.652
O 4.851 1.727 0.949
C 0.864 1.341 1.860
C 2.174 1.470 1.570
H 4.565 -1.314 0.074
H -4.013 0.837 0.455
C -1.923 -1.326 -1.097